# Vibrations, computed (isolated molecules, harmonic)

## OC/C=C\C=N/CCO, C6H11NO2

Frequencies (harmonic, cm-1): 28, 94, 113, 157, 183, 224, 274, 322, 368, 428, 456, 510, 621, 630, 679, 752, 856, 893, 933, 953, 992, 1000, 1039, 1076, 1088, 1092, 1120, 1209, 1233, 1264, 1278, 1373, 1384, 1397, 1405, 1421, 1430, 1459, 1490, 1507, 1509, 1673, 1702, 3023, 3031, 3052, 3086, 3086, 3095, 3126, 3143, 3172, 3701, 3815
Zero-point energy: 107.1 kcal/mol
Entropy at 298.15 K (vibrations below 60 cm^-1 counted as 60): 405.0 J/(mol K)
Rotational constants (GHz): 1.961, 1.405, 0.941

## c1cc2sccc2cn1, C7H5NS

Frequencies (harmonic, cm-1): 193, 201, 342, 407, 487, 492, 548, 586, 689, 712, 729, 774, 817, 826, 884, 905, 943, 982, 1052, 1088, 1127, 1205, 1231, 1291, 1310, 1369, 1446, 1476, 1538, 1584, 1626, 3164, 3184, 3209, 3221, 3251
Zero-point energy: 64.2 kcal/mol
Entropy at 298.15 K (vibrations below 60 cm^-1 counted as 60): 337.5 J/(mol K)
Rotational constants (GHz): 3.275, 1.316, 0.939